# Reaction enthalpies from bond strengths (calculated, gas phase, 298.15 K, bond dissociation enthalpies in kJ/mol, ±2 kJ/mol)

CCC(C)COC + hydrogen peroxide, OO → methyl hydroperoxide, COO + CCC(C)CO; broken O-C in CCC(C)COC 360.0, O-O in hydrogen peroxide, OO 209.5; formed O-O in methyl hydroperoxide, COO 184.3, C-O in CCC(C)CO 393.9; ΔH 569.5 - 578.2 = -8.7 kJ/mol

CC(=O)SCC1CC1 + water, O → hydroxymethylcyclopropane, OCC1CC1 + CC(=O)S; broken C-S in CC(=O)SCC1CC1 314.9, O-H in water, O 496.4; formed C-O in hydroxymethylcyclopropane, OCC1CC1 384.6, S-H in CC(=O)S 370.5; ΔH 811.3 - 755.1 = 56.2 kJ/mol

N=C(CB(O)O)OCc1ccc([N+](=O)[O-])cc1 + chloromethane, CCl → methane, C + N=C(CB(O)O)OCc1ccc([N+](=O)[O-])cc1Cl; broken H-C in N=C(CB(O)O)OCc1ccc([N+](=O)[O-])cc1 474.2, C-Cl in chloromethane, CCl 349.7; formed H-C in methane, C 438.0, C-Cl in N=C(CB(O)O)OCc1ccc([N+](=O)[O-])cc1Cl 401.0; ΔH 823.9 - 839.0 = -15.1 kJ/mol

C=CCC(=N)OCCF + hydrogen, [H][H] → OCCF + C=CCC=N; broken O-C in C=CCC(=N)OCCF 418.4, H-H in hydrogen, [H][H] 435.4; formed O-H in OCCF 448.7, C-H in C=CCC=N 402.5; ΔH 853.8 - 851.2 = 2.6 kJ/mol